Isomers of C16H24N6O2, computed (gas phase, 298.15 K, ±1.4 kJ/mol):

isomer	enthalpy above the lowest of these (kJ/mol)
CC(=O)N[C@H]1C[C@H]2[C@@H](CCC[C@H]2C(=O)Nc2ccnnn2)[C@H](N)C1	0.0
CC(=O)N[C@H]1C[C@H]2[C@H](CCC[C@@H]2C(=O)Nc2ccnnn2)[C@@H](N)C1	11.0
CC(=O)N[C@H]1C[C@@H]2[C@H](CCC[C@@H]2C(=O)Nc2ccnnn2)[C@@H](N)C1	15.1